## Computed conformers (gas phase, atoms numbered as in the SMILES, hydrogens last, from a machine-learned potential, ±0.4 kJ/mol)

### CC(C)(C)[C@H]1CO[C@H](C(=O)OO)C1

conformer,shape,relative energy (kJ/mol)
1,C1-C2-C5-C6 58°; O7-C8-C9-O10 -37°; C8-C9-O11-O12 176°; C9-O11-O12-H27 3°; hydrogen bond O12-H···O10 1.85 Å,0.00
2,C1-C2-C5-C6 176°; O7-C8-C9-O10 -34°; C8-C9-O11-O12 176°; C9-O11-O12-H27 3°; hydrogen bond O12-H···O10 1.85 Å,0.05
3,C1-C2-C5-C6 175°; O7-C8-C9-O10 170°; C8-C9-O11-O12 -177°; C9-O11-O12-H27 -2°; hydrogen bond O12-H···O10 1.83 Å,0.63
4,C1-C2-C5-C6 -180°; O7-C8-C9-O10 -40°; C8-C9-O11-O12 176°; C9-O11-O12-H27 3°; hydrogen bond O12-H···O10 1.85 Å,3.05

### CC(C)(C)[C@H]1CO[C@@H](C(=O)OO)C1

conformer,shape,relative energy (kJ/mol)
1,C1-C2-C5-C6 -180°; O7-C8-C9-O10 54°; C8-C9-O11-O12 -178°; C9-O11-O12-H27 -2°; hydrogen bond O12-H···O10 1.85 Å,0.00
2,C1-C2-C5-C6 178°; O7-C8-C9-O10 -159°; C8-C9-O11-O12 176°; C9-O11-O12-H27 1°; hydrogen bond O12-H···O10 1.83 Å,1.71
3,C1-C2-C5-C6 -179°; O7-C8-C9-O10 -161°; C8-C9-O11-O12 176°; C9-O11-O12-H27 1°; hydrogen bond O12-H···O10 1.83 Å,1.85